Tautomers (calculated, isolated molecules, 298.15 K, machine-learned potential, ±0.018 eV)

tautomer A: tautomer B | ΔH (A to B) (eV) | ΔG (A to B) (eV) | B at equilibrium (%)
CS(=O)(=O)CCCC(=O)OO: CS(=O)(=O)CCC=C(O)OO | 0.989 | 1.043 | <1
CS(=O)(=O)OCCCC=O: CS(=O)(=O)OCCC=CO | 0.331 | 0.356 | <1
CS(=O)CCCC=O: CS(=O)CCC=CO | 0.258 | 0.284 | <1
CSCCCC(=O)OO: CSCCC=C(O)OO | 1.030 | 1.024 | <1
CSCCCC=O: CSCCC=CO | 0.413 | 0.399 | <1
CSCCCCC(=O)O: CSCCCC=C(O)O | 0.924 | 0.965 | <1